Calculated positions (Å) and forces (eV/Å, ±0.009), one bond to hydrogen stretched or pressed. Atoms in the order of the SMILES, hydrogens last

| molecule | bond | relaxed length (Å) | length (Å) | force on H, away from its neighbour (eV/Å) | energy above the relaxed shape (eV) |
| --- | --- | --- | --- | --- | --- |
| CC(=O)NCCCc1ccc(Cl)cc1 | C6–H22 | 1.093 | 1.420 | -4.358 | 0.973 |

CC(=O)NCCCc1ccc(Cl)cc1:

| atom | x (Å) | y (Å) | z (Å) | Fx (eV/Å) | Fy (eV/Å) | Fz (eV/Å) |
| --- | --- | --- | --- | --- | --- | --- |
| C1 | 2.218 | -1.563 | -0.758 | -0.016 | -0.010 | -0.011 |
| C2 | 1.836 | -1.130 | 0.635 | 0.065 | -0.001 | -0.016 |
| O3 | 2.647 | -0.652 | 1.412 | -0.022 | -0.001 | -0.009 |
| N4 | 0.533 | -1.314 | 0.972 | -0.027 | 0.110 | 0.011 |
| C5 | 0.013 | -0.794 | 2.224 | -0.123 | -0.010 | 0.329 |
| C6 | -0.151 | 0.724 | 2.252 | -0.679 | 0.920 | 3.224 |
| C7 | -1.290 | 1.260 | 1.381 | -0.105 | 0.105 | 0.317 |
| C8 | -1.108 | 0.991 | -0.089 | 0.093 | -0.024 | -0.027 |
| C9 | -1.967 | 0.141 | -0.782 | 0.006 | -0.025 | -0.009 |
| C10 | -1.756 | -0.167 | -2.124 | -0.016 | 0.021 | 0.023 |
| C11 | -0.673 | 0.397 | -2.781 | 0.015 | -0.017 | -0.022 |
| Cl12 | -0.385 | 0.010 | -4.444 | -0.005 | 0.004 | 0.013 |
| C13 | 0.187 | 1.268 | -2.122 | -0.001 | 0.014 | 0.015 |
| C14 | -0.037 | 1.558 | -0.784 | -0.015 | -0.015 | -0.010 |
| H15 | 3.049 | -2.260 | -0.690 | 0.003 | -0.008 | 0.001 |
| H16 | 1.397 | -2.025 | -1.303 | 0.013 | 0.010 | 0.006 |
| H17 | 2.560 | -0.688 | -1.307 | 0.000 | -0.003 | 0.002 |
| H18 | -0.113 | -1.534 | 0.236 | -0.003 | 0.008 | -0.008 |
| H19 | -0.943 | -1.285 | 2.415 | 0.028 | 0.021 | 0.001 |
| H20 | 0.706 | -1.090 | 3.009 | 0.004 | -0.001 | -0.005 |
| H21 | 0.798 | 1.175 | 1.959 | -0.011 | 0.108 | 0.286 |
| H22 | -0.393 | 1.114 | 3.596 | 0.768 | -1.201 | -4.118 |
| H23 | -2.236 | 0.822 | 1.708 | 0.013 | 0.005 | 0.002 |
| H24 | -1.373 | 2.337 | 1.540 | 0.007 | -0.026 | -0.005 |
| H25 | -2.812 | -0.298 | -0.267 | -0.004 | -0.002 | 0.007 |
| H26 | -2.422 | -0.831 | -2.655 | 0.000 | -0.002 | 0.002 |
| H27 | 1.021 | 1.704 | -2.654 | -0.001 | 0.000 | -0.002 |
| H28 | 0.643 | 2.223 | -0.268 | 0.012 | 0.017 | 0.004 |